Geometry, calculated (isolated molecules, Å, at the energy minimum)

Fc1ccc(COCOCCl)cc1, C9H10ClFO2:

23
Fc1ccc(COCOCCl)cc1 C9H10ClFO2
F -4.3715 -1.2211 -2.0375
H -1.0634 -2.2773 0.7945
C -1.6980 0.7346 -0.6109
H -1.3057 1.7404 -0.6437
C -2.8169 0.4037 -1.3638
C -3.2897 -0.8958 -1.3110
O 3.0078 0.4154 1.1822
H -3.3184 1.1305 -1.9849
H -3.0792 -2.8755 -0.5389
C 3.5630 -0.0490 0.0049
H 2.5194 2.2671 0.4216
H 1.8059 1.7790 1.9995
H -0.1792 0.6278 1.9405
C 2.0697 1.4563 0.9918
C 0.1315 0.1405 1.0089
Cl 4.7429 1.1188 -0.6988
C -1.5583 -1.5232 0.1969
H 4.1214 -0.9471 0.2342
C -2.6837 -1.8711 -0.5431
O 0.9523 1.0426 0.2758
H 0.6943 -0.7571 1.2728
H 2.8162 -0.2156 -0.7666
C -1.0605 -0.2240 0.1755

Rotational constants (GHz): 1.892, 0.228, 0.224

N#CCCOCOCC(F)(F)F, C6H8F3NO2:

20
N#CCCOCOCC(F)(F)F C6H8F3NO2
C 0.2623 -0.5419 1.3265
H -0.2525 1.4648 -2.6095
H -0.5037 -1.8146 2.8761
F -0.3006 -1.7874 -2.3015
C -0.3459 0.1268 3.6215
N -0.0935 0.8483 4.4880
C -0.2264 0.5471 -2.0174
F 0.8076 -0.6591 -3.7616
H 1.8972 1.1824 0.3371
F -1.3464 -0.5560 -3.7323
C -0.2551 -0.6272 -2.9620
C 0.8913 1.2242 -0.0814
O -0.0521 0.7455 0.8255
H 1.3150 -0.5818 1.6202
C -0.6369 -0.7932 2.5221
H -1.6781 -0.6716 2.2276
H 0.0865 -1.3047 0.5663
H -1.1189 0.4890 -1.3930
H 0.5998 2.2528 -0.2972
O 0.9504 0.4567 -1.2553

Rotational constants (GHz): 2.379, 0.355, 0.335